Bond dissociation enthalpies, computed (gas phase, 298.15 K, machine-learned potential, ±0.5 kcal/mol)

O=C(O)CC1CC(=O)NC1=O

bond	radicals formed	bond dissociation enthalpy (kcal/mol)
C-C	[CH2]C(=O)O + O=C1[CH]CC(=O)N1	81.5
C-H	O=C(O)C[C]1CC(=O)NC1=O + [H]	92.3
C-C	O=[C]O + [CH2]C1CC(=O)NC1=O	94.2
C-H	O=C(O)CC1[CH]C(=O)NC1=O + [H]	96.0
C-H	O=C(O)[CH]C1CC(=O)NC1=O + [H]	96.5
C-O	O=[C]CC1CC(=O)NC1=O + [OH]	110.7
O-H	[O]C(=O)CC1CC(=O)NC1=O + [H]	111.5
N-H	O=C(O)CC1CC(=O)[N]C1=O + [H]	122.3

O=C1CC(B(O)O)C(=O)N1

bond	radicals formed	bond dissociation enthalpy (kcal/mol)
C-H	O=C1C[C](B(O)O)C(=O)N1 + [H]	89.2
C-H	O=C1[CH]C(B(O)O)C(=O)N1 + [H]	93.9
C-B	O=C1[CH]CC(=O)N1 + O[B]O	102.4
O-H	[O]B(O)C1CC(=O)NC1=O + [H]	117.3
N-H	O=C1CC(B(O)O)C(=O)[N]1 + [H]	123.1
B-O	O=C1CC([B]O)C(=O)N1 + [OH]	151.2

O=C1CC(Br)C(=O)N1

bond	radicals formed	bond dissociation enthalpy (kcal/mol)
C-Br	O=C1[CH]CC(=O)N1 + [Br]	60.7
C-H	O=C1C[C](Br)C(=O)N1 + [H]	90.6
C-H	O=C1[CH]C(Br)C(=O)N1 + [H]	94.5
N-H	O=C1CC(Br)C(=O)[N]1 + [H]	123.1

O=C1CC(C(=O)O)C(=O)N1

bond	radicals formed	bond dissociation enthalpy (kcal/mol)
C-C	O=C1[CH]CC(=O)N1 + O=[C]O	84.7
C-H	O=C1C[C](C(=O)O)C(=O)N1 + [H]	89.7
C-H	O=C1[CH]C(C(=O)O)C(=O)N1 + [H]	96.5
C-O	O=[C]C1CC(=O)NC1=O + [OH]	111.2
O-H	[O]C(=O)C1CC(=O)NC1=O + [H]	112.2
N-H	O=C1CC(C(=O)O)C(=O)[N]1 + [H]	123.6

O=C1CC(C2CC2)C(=O)N1

bond	radicals formed	bond dissociation enthalpy (kcal/mol)
C-H	O=C1C[C](C2CC2)C(=O)N1 + [H]	86.8
C-C	O=C1[CH]CC(=O)N1 + [CH]1CC1	92.7
C-H	O=C1[CH]C(C2CC2)C(=O)N1 + [H]	95.0
C-H	O=C1CC([C]2CC2)C(=O)N1 + [H]	105.6
C-H	O=C1CC(C2[CH]C2)C(=O)N1 + [H]	108.6
N-H	O=C1CC(C2CC2)C(=O)[N]1 + [H]	122.3

O=C1CC(C2CCC2)C(=O)N1

bond	radicals formed	bond dissociation enthalpy (kcal/mol)
C-C	O=C1[CH]CC(=O)N1 + [CH]1CCC1	85.5
C-H	O=C1C[C](C2CCC2)C(=O)N1 + [H]	89.8
C-H	O=C1[CH]C(C2CCC2)C(=O)N1 + [H]	95.0
C-H	O=C1CC([C]2CCC2)C(=O)N1 + [H]	98.1
C-H	O=C1CC(C2C[CH]C2)C(=O)N1 + [H]	99.9
C-H	O=C1CC(C2[CH]CC2)C(=O)N1 + [H]	100.0
N-H	O=C1CC(C2CCC2)C(=O)[N]1 + [H]	122.3

O=C1CC(C2CO2)C(=O)N1

bond	radicals formed	bond dissociation enthalpy (kcal/mol)
C-H	O=C1C[C](C2CO2)C(=O)N1 + [H]	90.2
C-C	O=C1[CH]CC(=O)N1 + [CH]1CO1	90.3
C-H	O=C1[CH]C(C2CO2)C(=O)N1 + [H]	96.3
C-H	O=C1CC([C]2CO2)C(=O)N1 + [H]	102.7
C-H	O=C1CC(C2[CH]O2)C(=O)N1 + [H]	103.8
N-H	O=C1CC(C2CO2)C(=O)[N]1 + [H]	122.9

O=C1CC(CO)C(=O)N1

bond	radicals formed	bond dissociation enthalpy (kcal/mol)
C-C	O=C1[CH]CC(=O)N1 + [CH2]O	82.9
C-H	O=C1C[C](CO)C(=O)N1 + [H]	93.0
C-H	O=C1CC([CH]O)C(=O)N1 + [H]	94.0
C-H	O=C1[CH]C(CO)C(=O)N1 + [H]	95.4
C-O	[CH2]C1CC(=O)NC1=O + [OH]	96.3
O-H	[O]CC1CC(=O)NC1=O + [H]	106.8
N-H	O=C1CC(CO)C(=O)[N]1 + [H]	122.4